Computed heats of reaction (gas phase, 298.15 K, ±0.5 to 1.3 kcal/mol)

reaction: type; ΔH (kcal/mol); Gibbs energy of reaction (kcal/mol); log10 K
Clc1ccnc(Cl)n1 + ClCl = Clc1ncc(Cl)c(Cl)n1 + Cl: chlorination of the aromatic ring; -25.2; -24.7; 18.1
Clc1ccnc(Cl)n1 + O[N+](=O)[O-] = O=[N+]([O-])c1cc(Cl)nc(Cl)n1 + O: nitration of the aromatic ring with nitric acid; -23.8; -22.4; 16.4
Clc1ccnc(Cl)n1 + ClCl = Clc1cc(Cl)nc(Cl)n1 + Cl: chlorination of the aromatic ring; -29.3; -28.4; 20.8
Clc1ccnc(Cl)n1 + O[N+](=O)[O-] = O=[N+]([O-])c1cnc(Cl)nc1Cl + O: nitration of the aromatic ring with nitric acid; -19.0; -17.7; 13.0
C=CCC#CCN(C)C + Br = CN(C)CC#CCCCBr: addition of hydrogen bromide to the C=C bond; -18.3; -7.0; 5.1
C=CCC#CCN(C)C + [H][H] = C=CCC=CCN(C)C: hydrogenation of the C#C bond to C=C; -39.5; -30.3; 22.2
C=CCC#CCN(C)C + O = CN(C)CC#CCCCO: addition of water to the C=C bond; -9.1; 2.5; -1.9
C=CCC#CCN(C)C + [H][H] = CCCC#CCN(C)C: hydrogenation of the C=C bond; -30.7; -22.1; 16.2
C=CCC#CCN(C)C + C=CC=C = CN(C)CC#CCC1CC=CCC1: Diels-Alder reaction with 1,3-butadiene; -40.6; -25.5; 18.7
C=CCC#CCN(C)C + C = C=CC + CC#CCN(C)C: exchange of groups with methane; 1.9; -0.9; 0.6
C=CCC#CCN(C)C + C = C=CCC#CC + CN(C)C: exchange of groups with methane; 2.9; 0.9; -0.7
C=CCC#CCN(C)C + Br = CC(Br)CC#CCN(C)C: addition of hydrogen bromide to the C=C bond; -19.9; -8.9; 6.5
CN1CSCC(C=C(NS(=O)(=O)c2cnno2)c2nnco2)C1 + BrBr = CN1CSCC(C(Br)C(Br)(NS(=O)(=O)c2cnno2)c2nnco2)C1: addition of bromine to the C=C bond; -7.6; 5.1; -3.8
CN1CSCC(C=C(NS(=O)(=O)c2cnno2)c2nnco2)C1 + O[N+](=O)[O-] = CN1CSCC(C=C(NS(=O)(=O)c2onnc2[N+](=O)[O-])c2nnco2)C1 + O: nitration of the aromatic ring with nitric acid; -18.8; -16.5; 12.1
CN1CSCC(C=C(NS(=O)(=O)c2cnno2)c2nnco2)C1 + Cl = CN1CSCC(C(Cl)C(NS(=O)(=O)c2cnno2)c2nnco2)C1: addition of hydrogen chloride to the C=C bond; -9.8; 1.5; -1.1
CN1CSCC(C=C(NS(=O)(=O)c2cnno2)c2nnco2)C1 + OO = CN1CC(C=C(NS(=O)(=O)c2cnno2)c2nnco2)CS(=O)C1 + O: oxidation of the sulfur atom with hydrogen peroxide; -48.1; -46.8; 34.3
CN1CSCC(C=C(NS(=O)(=O)c2cnno2)c2nnco2)C1 + C = C=C(NS(=O)(=O)c1cnno1)c1nnco1 + CC1CSCN(C)C1: exchange of groups with methane; 5.7; 2.6; -1.9
CN1CSCC(C=C(NS(=O)(=O)c2cnno2)c2nnco2)C1 + O[N+](=O)[O-] = CN1CSCC(C=C(NS(=O)(=O)c2cnno2)c2nnc([N+](=O)[O-])o2)C1 + O: nitration of the aromatic ring with nitric acid; -15.3; -13.4; 9.8
CN1CSCC(C=C(NS(=O)(=O)c2cnno2)c2nnco2)C1 + [H][H] = CN1CSCC(CC(NS(=O)(=O)c2cnno2)c2nnco2)C1: hydrogenation of the C=C bond; -24.7; -15.9; 11.7
Cc1ccc(C=O)cc1 + NO = Cc1ccc(C=NO)cc1 + O: oxime formation; -12.1; -11.0; 8.0
Cc1ccc(C=O)cc1 + ClCl = Cc1ccc(C=O)c(Cl)c1 + Cl: chlorination of the aromatic ring; -27.6; -27.1; 19.9
Cc1ccc(C=O)cc1 + ClCl = O=Cc1ccc(CCl)cc1 + Cl: chlorination of a saturated carbon; -26.4; -25.5; 18.7
Cc1ccc(C=O)cc1 + CO = COC(O)c1ccc(C)cc1: addition of methanol to the carbonyl group; -7.7; 4.9; -3.6
Cc1ccc(C=O)cc1 + O[N+](=O)[O-] = Cc1ccc(C=O)c([N+](=O)[O-])c1 + O: nitration of the aromatic ring with nitric acid; -24.9; -23.5; 17.3
Cc1ccc(C=O)cc1 + CN = CN=Cc1ccc(C)cc1 + O: imine formation with methylamine; -4.9; -3.7; 2.7
Cc1ccc(C=O)cc1 + OO = Cc1ccc(C(=O)O)cc1 + O: oxidation of the C(=O)-H group with hydrogen peroxide; -87.2; -85.8; 62.9
Cc1ccc(C=O)cc1 + O = Cc1ccc(C(O)O)cc1: hydration of the carbonyl group; -2.9; 8.4; -6.1
COc1nc(C(F)(F)F)cs1 + O[N+](=O)[O-] = COc1nc(C(F)(F)F)c([N+](=O)[O-])s1 + O: nitration of the aromatic ring with nitric acid; -17.9; -16.3; 11.9
COc1nc(C(F)(F)F)cs1 + ClCl = COc1nc(C(F)(F)F)c(Cl)s1 + Cl: chlorination of the aromatic ring; -21.0; -20.6; 15.1
COc1nc(C(F)(F)F)cs1 + ClCl = FC(F)(F)c1csc(OCCl)n1 + Cl: chlorination of a saturated carbon; -27.6; -26.9; 19.7
COc1nc(C(F)(F)F)cs1 + C = COc1nc(C)cs1 + FC(F)F: exchange of groups with methane; 2.7; 0.8; -0.6
FC(F)C1OC1[SiH3] + C = CC1OC1[SiH3] + FCF: exchange of groups with methane; 5.0; 3.5; -2.5
FC(F)C1OC1[SiH3] + O = OC([SiH3])C(O)C(F)F: opening of the epoxide with water; -22.2; -11.2; 8.2
FC(F)C1OC1[SiH3] + ClCl = FC(F)(Cl)C1OC1[SiH3] + Cl: chlorination of a saturated carbon; -28.9; -28.0; 20.6
FC(F)C1OC1[SiH3] + ClCl = FC(F)C1OC1([SiH3])Cl + Cl: chlorination of a saturated carbon; -29.7; -29.1; 21.3
C#CCCC(=O)C(O)c1ccccc1 + ClCl = C#CCCC(=O)C(O)c1ccccc1Cl + Cl: chlorination of the aromatic ring; -29.3; -28.3; 20.7
C#CCCC(=O)C(O)c1ccccc1 + CO = C#CCCC(O)(OC)C(O)c1ccccc1: addition of methanol to the carbonyl group; -9.5; 4.9; -3.6
C#CCCC(=O)C(O)c1ccccc1 + NO = C#CCCC(=NO)C(O)c1ccccc1 + O: oxime formation; -9.6; -7.5; 5.5
C#CCCC(=O)C(O)c1ccccc1 + O[N+](=O)[O-] = C#CCCC(=O)C(O)c1cccc([N+](=O)[O-])c1 + O: nitration of the aromatic ring with nitric acid; -30.0; -28.2; 20.7
C#CCCC(=O)C(O)c1ccccc1 + C = C#CCCC(C)=O + OCc1ccccc1: exchange of groups with methane; 7.2; 3.4; -2.5
C#CCCC(=O)C(O)c1ccccc1 + O = C#CCCC(O)(O)C(O)c1ccccc1: hydration of the carbonyl group; -5.2; 7.0; -5.1
C#CCCC(=O)C(O)c1ccccc1 + ClCl = C#CCCC(=O)C(O)c1cccc(Cl)c1 + Cl: chlorination of the aromatic ring; -29.4; -28.0; 20.5
C#CCCC(=O)C(O)c1ccccc1 + [H][H] = C=CCCC(=O)C(O)c1ccccc1: hydrogenation of the C#C bond to C=C; -40.0; -30.8; 22.6
COC(=O)C1CCCC(N)N1 + ClCl = COC(=O)C1CCCC(N)(Cl)N1 + Cl: chlorination of a saturated carbon; -37.1; -36.4; 26.6
COC(=O)C1CCCC(N)N1 + C = CC1CCCC(N)N1 + COC=O: exchange of groups with methane; 7.4; 5.3; -3.9
COC(=O)C1CCCC(N)N1 + O = CO + NC1CCCC(C(=O)O)N1: hydrolysis of the C(=O)-O bond; 5.5; 4.5; -3.3
COC(=O)C1CCCC(N)N1 + ClCl = COC(=O)C1NC(N)CCC1Cl + Cl: chlorination of a saturated carbon; -30.5; -30.1; 22.0
CSc1cocc1C(C)C + ClCl = CSc1c(C(C)C)coc1Cl + Cl: chlorination of the aromatic ring; -27.3; -26.9; 19.7
CSc1cocc1C(C)C + O[N+](=O)[O-] = CSc1coc([N+](=O)[O-])c1C(C)C + O: nitration of the aromatic ring with nitric acid; -25.2; -23.6; 17.3
CSc1cocc1C(C)C + ClCl = CSc1cocc1C(C)CCl + Cl: chlorination of a saturated carbon; -29.4; -29.0; 21.2
CSc1cocc1C(C)C + ClCl = CSc1coc(Cl)c1C(C)C + Cl: chlorination of the aromatic ring; -27.0; -26.7; 19.6
CSc1cocc1C(C)C + C = CC + CCc1cocc1SC: exchange of groups with methane; 3.9; 2.4; -1.8
CSc1cocc1C(C)C + OO = CC(C)c1cocc1S(C)=O + O: oxidation of the sulfur atom with hydrogen peroxide; -48.4; -46.8; 34.3
CSc1cocc1C(C)C + O[N+](=O)[O-] = CSc1c(C(C)C)coc1[N+](=O)[O-] + O: nitration of the aromatic ring with nitric acid; -24.9; -23.4; 17.1
CSc1cocc1C(C)C + ClCl = CC(C)c1cocc1SCCl + Cl: chlorination of a saturated carbon; -27.6; -26.8; 19.7
NS(=O)(=O)C1COCO1 + ClCl = NS(=O)(=O)C1COC(Cl)O1 + Cl: chlorination of a saturated carbon; -33.4; -33.1; 24.2
NS(=O)(=O)C1COCO1 + ClCl = NS(=O)(=O)C1OCOC1Cl + Cl: chlorination of a saturated carbon; -30.1; -29.8; 21.8
ON=C(S)C1CCCCc2nncc(Sc3nnon3)c21 + [H][H] = ONC(S)C1CCCCc2nncc(Sc3nnon3)c21: hydrogenation of the C=N bond; -9.0; -0.1; 0.1
ON=C(S)C1CCCCc2nncc(Sc3nnon3)c21 + ClCl = ON=C(S)C1(Cl)CCCCc2nncc(Sc3nnon3)c21 + Cl: chlorination of a saturated carbon; -22.1; -21.0; 15.4
ON=C(S)C1CCCCc2nncc(Sc3nnon3)c21 + C = CC1CCCCc2nncc(Sc3nnon3)c21 + ON=CS: exchange of groups with methane; 7.1; 4.3; -3.2
ON=C(S)C1CCCCc2nncc(Sc3nnon3)c21 + O[N+](=O)[O-] = O=[N+]([O-])c1nnc2c(c1Sc1nnon1)C(C(S)=NO)CCCC2 + O: nitration of the aromatic ring with nitric acid; -22.8; -21.4; 15.7
ON=C(S)C1CCCCc2nncc(Sc3nnon3)c21 + ClCl = ON=C(S)C1CC(Cl)CCc2nncc(Sc3nnon3)c21 + Cl: chlorination of a saturated carbon; -32.4; -31.6; 23.2
ON=C(S)C1CCCCc2nncc(Sc3nnon3)c21 + OO = O=S(c1nnon1)c1cnnc2c1C(C(S)=NO)CCCC2 + O: oxidation of the sulfur atom with hydrogen peroxide; -40.7; -39.3; 28.8
ON=C(S)C1CCCCc2nncc(Sc3nnon3)c21 + ClCl = ON=C(S)C1CCCCc2nnc(Cl)c(Sc3nnon3)c21 + Cl: chlorination of the aromatic ring; -27.0; -26.2; 19.2
COC(=O)C(O)C(=O)OCCO = COC(=O)C(=O)C(=O)OCCO + [H][H]: loss of hydrogen from the alcohol; 29.8; 19.7; -14.4
COC(=O)C(O)C(=O)OCCO = COC(=O)C(O)C(=O)OCC=O + [H][H]: loss of hydrogen from the alcohol; 21.5; 12.1; -8.9
COC(=O)C(O)C(=O)OCCO = C=COC(=O)C(O)C(=O)OC + O: loss of water; 11.6; -0.9; 0.6
COC(=O)C(O)C(=O)OCCO + C = CCO + COC(=O)C(O)C(=O)OC: exchange of groups with methane; 7.7; 4.0; -3.0
COC(=O)C(O)C(=O)OCCO + O = CO + O=C(O)C(O)C(=O)OCCO: hydrolysis of the C(=O)-O bond; 6.1; 4.2; -3.1
COC(=O)C(O)C(=O)OCCO + ClCl = COC(=O)C(O)C(=O)OC(Cl)CO + Cl: chlorination of a saturated carbon; -29.2; -28.5; 20.9
COC(=O)C(O)C(=O)OCCO + C = CC(O)C(=O)OCCO + COC=O: exchange of groups with methane; 5.5; 2.2; -1.6
COC(=O)C(O)C(=O)OCCO + O = COC(=O)C(O)C(=O)O + OCCO: hydrolysis of the C(=O)-O bond; 5.1; 3.0; -2.2